Distorted molecules, calculated positions (Å) and forces (eV/Å, ±0.009). Atoms in the order of the SMILES, hydrogens last

**Cc1ccc([C@H](C)N)cc1**

Energy above the relaxed shape: 0.44 eV

atom	x (Å)	y (Å)	z (Å)	Fx (eV/Å)	Fy (eV/Å)	Fz (eV/Å)
C1	3.27	-0.44	-1.71	-1.61	-0.24	-1.67
C2	1.96	-0.26	-0.95	2.45	0.16	-0.88
C3	1.08	0.68	-1.38	-2.84	0.01	1.62
C4	-0.14	0.81	-0.64	-0.05	2.39	-3.17
C5	-0.40	0.10	0.47	-2.20	-0.44	2.05
C6	-1.75	0.21	1.23	0.98	0.39	-0.72
C7	-2.83	-0.59	0.53	-0.30	0.99	-0.30
N8	-2.12	1.62	1.29	-1.06	-0.55	-0.47
C9	0.52	-0.78	0.92	2.56	-2.45	1.09
C10	1.73	-0.98	0.20	-0.74	-0.66	1.41
H11	3.11	-1.23	-2.48	0.21	0.39	0.52
H12	4.06	-0.75	-1.09	1.00	-0.27	0.82
H13	3.53	0.45	-2.28	0.01	-0.13	0.36
H14	1.19	1.29	-2.23	0.43	0.36	-0.74
H15	-0.92	1.54	-1.00	0.95	-0.75	0.44
H16	-1.60	-0.22	2.22	0.16	-0.12	0.24
H17	-2.97	-0.18	-0.48	0.01	-0.07	0.11
H18	-3.78	-0.47	1.06	0.12	-0.29	-0.04
H19	-2.55	-1.63	0.43	-0.01	-0.41	0.16
H20	-1.44	2.17	1.76	0.64	0.31	0.42
H21	-2.99	1.73	1.79	0.02	0.06	-0.01
H22	0.41	-1.41	1.84	-0.20	0.87	-1.00
H23	2.49	-1.69	0.57	-0.55	0.45	-0.26

**CC/C=C/C=C/C=C\SC**

Energy above the relaxed shape: 6.22 eV

atom	x (Å)	y (Å)	z (Å)	Fx (eV/Å)	Fy (eV/Å)	Fz (eV/Å)
C1	-1.40	-0.74	-4.68	7.00	-26.87	10.01
C2	-0.01	-0.96	-3.93	-1.23	3.17	-0.48
C3	-0.06	0.02	-2.83	0.54	1.61	4.89
C4	0.19	-0.29	-1.47	-1.83	2.93	-0.36
C5	0.02	0.63	-0.20	-1.02	3.67	-13.69
C6	0.16	0.40	0.99	0.58	-6.94	2.74
C7	0.11	1.35	1.92	0.05	2.87	4.99
C8	0.22	1.02	3.22	-0.12	-0.30	2.97
S9	0.16	-0.61	4.09	-0.57	0.36	-3.36
C10	1.01	-0.28	5.56	3.25	-4.52	-0.78
H11	-2.22	-1.06	-4.02	0.20	0.00	-0.01
H12	-1.27	-1.60	-5.48	-1.01	1.73	1.02
H13	-1.58	-0.06	-5.02	-4.87	23.25	-11.27
H14	0.82	-0.57	-4.52	-0.04	-0.36	-0.77
H15	0.24	-1.94	-3.61	-0.34	-0.80	0.16
H16	-0.33	1.14	-3.04	0.56	-2.21	0.13
H17	0.32	-1.26	-1.14	0.58	-2.18	-0.06
H18	-0.22	1.70	-0.65	0.51	-1.71	1.44
H19	0.25	-0.75	1.15	0.27	2.05	0.85
H20	0.02	2.44	1.79	0.13	-1.03	-0.69
H21	0.23	1.82	3.97	0.00	-0.22	-0.28
H22	0.50	0.44	5.96	-2.90	4.07	3.36
H23	2.03	0.05	5.45	0.39	-0.16	-0.27
H24	1.00	-1.26	6.13	-0.14	1.57	-0.54

**C#CC(=O)/C=C/[C@H](O)C(F)F**

Energy above the relaxed shape: 0.26 eV

atom	x (Å)	y (Å)	z (Å)	Fx (eV/Å)	Fy (eV/Å)	Fz (eV/Å)
C1	-2.08	-2.99	0.59	0.61	0.67	0.49
C2	-1.29	-2.28	1.19	-1.14	-1.00	-0.89
C3	-0.33	-1.50	1.95	0.34	0.79	-1.64
O4	-0.12	-1.73	3.10	0.24	-0.36	1.80
C5	0.41	-0.41	1.23	-1.86	-0.94	-1.77
C6	0.17	-0.17	-0.09	1.46	-0.23	2.43
C7	0.92	0.85	-0.84	0.42	1.47	1.40
O8	1.82	1.54	0.06	-0.65	-0.61	-0.62
C9	-0.04	1.87	-1.38	-1.96	-0.14	-0.05
F10	-0.88	1.27	-2.29	0.00	-0.33	0.28
F11	0.60	2.78	-2.08	1.20	1.24	-0.59
H12	-2.80	-3.59	0.06	0.28	0.18	0.19
H13	1.07	0.13	1.84	0.80	0.66	0.39
H14	-0.50	-0.78	-0.63	-0.84	-0.60	-0.52
H15	1.45	0.42	-1.66	0.42	-0.43	-0.72
H16	2.27	2.20	-0.46	0.11	0.10	-0.06
H17	-0.68	2.38	-0.64	0.56	-0.48	-0.11

**C=CO[C@H](C#CC)/C=C/[S@@](C)=O**

Energy above the relaxed shape: 2.40 eV

atom	x (Å)	y (Å)	z (Å)	Fx (eV/Å)	Fy (eV/Å)	Fz (eV/Å)
C1	1.61	-0.31	3.15	-2.40	0.56	-2.45
C2	2.02	0.25	1.99	1.57	-0.51	1.95
O3	1.31	0.54	0.90	-0.56	-0.10	0.29
C4	-0.13	0.35	1.04	3.04	-2.24	-6.35
C5	-0.46	-1.07	0.95	4.56	17.61	2.31
C6	-0.74	-2.10	0.84	-5.52	-19.44	-1.80
C7	-1.18	-3.55	0.77	2.42	0.22	0.81
C8	-0.64	1.02	-0.20	-1.50	2.69	-2.35
C9	0.07	1.79	-1.13	-4.90	-1.60	1.93
S10	-0.88	2.73	-2.39	0.04	-2.57	0.34
C11	-0.09	1.73	-3.77	1.78	-0.38	3.08
O12	-2.29	2.23	-2.29	0.90	0.66	-0.15
H13	0.59	-0.62	3.37	0.08	0.11	-0.37
H14	2.23	-0.45	3.95	2.15	-0.22	1.81
H15	3.09	0.50	1.91	-0.89	-0.07	-0.35
H16	-0.42	0.83	1.84	-1.80	2.32	4.57
H17	-2.21	-3.68	0.56	-1.00	0.15	-0.46
H18	-1.00	-4.07	1.75	-0.09	0.69	-0.74
H19	-0.56	-4.13	0.03	-0.64	0.68	0.42
H20	-1.78	1.08	-0.34	1.76	-0.42	0.20
H21	1.05	1.99	-1.04	3.30	0.54	0.08
H22	1.01	1.87	-3.73	-0.85	0.16	-0.08
H23	-0.28	0.67	-3.63	-0.37	0.26	0.06
H24	-0.50	2.13	-4.61	-1.09	0.90	-2.73